Reaction enthalpies from bond strengths (computed, isolated molecules, 298.15 K, bond dissociation enthalpies in kJ/mol, ±1.8 kJ/mol)

ClC1CS1 + hydrogen peroxide (OO) -> OC1(Cl)CS1 + water (O); broken C-H in ClC1CS1 415.8, O-O in hydrogen peroxide (OO) 209.5; formed C-O in OC1(Cl)CS1 404.5, H-O in water (O) 496.4; ΔH 625.3 - 900.9 = -275.6 kJ/mol